Proton affinities (calculated, isolated molecules, 298.15 K, machine-learned potential, ±0.5 kcal/mol)

CN=C(CN(C)C)OC

ion formed: atom | proton affinity (kcal/mol)
C[NH+]=C(CN(C)C)OC: N | 237.4
CN=C(C[NH+](C)C)OC: N | 233.0

CC(=O)NC1CC(=O)N(C(N)=O)C1

CC(=O)NC1CC(=O)N(C(N)=[OH+])C1: O | 218.4
CC(=O)NC1CC(=[OH+])N(C(N)=O)C1: O | 216.8
CC(=[OH+])NC1CC(=O)N(C(N)=O)C1: O | 208.8

C=C(C)C=C(C1CC1)P(C)C

C=C(C)C=C(C1CC1)[PH+](C)C: P | 235.7

C=CCOC1CCCN1

C=CCOC1CCC[NH2+]1: N | 229.4